# Tautomers (calculated, gas phase, 298.15 K, ±0.5 kcal/mol)

tautomer A: tautomer B | ΔH (A to B) (kcal/mol) | ΔG (A to B) (kcal/mol)
CC(O)=C1CCCC1Br: CC(=O)C1CCCC1Br | -6.3 | -6.7
C=C(O)C1CCCC1Br: CC(=O)C1CCCC1Br | -11.6 | -12.0
C=C(O)C1CCCC1C(=O)OO: CC(=O)C1CCCC1C(=O)OO | -11.3 | -11.9
CC(O)=C1CCCC1=C(O)OO: CC(=O)C1CCCC1C(=O)OO | -31.3 | -31.3
CC(=O)C1CCCC1=C(O)OO: CC(=O)C1CCCC1C(=O)OO | -21.0 | -21.0
CC(O)=C1CCCC1C(=O)OO: CC(=O)C1CCCC1C(=O)OO | -7.2 | -8.3
CC(O)=C1CCCC1C(C)(C)C: CC(=O)C1CCCC1C(C)(C)C | -11.6 | -12.1
C=C(O)C1CCCC1C(C)(C)C: CC(=O)C1CCCC1C(C)(C)C | -12.4 | -13.1
C=C(O)C1CCCC1C(F)(F)F: CC(=O)C1CCCC1C(F)(F)F | -12.8 | -12.8
CC(O)=C1CCCC1C(F)(F)F: CC(=O)C1CCCC1C(F)(F)F | -9.8 | -10.2